A distorted molecule, calculated positions (bohr) and forces (hartree/bohr, ±0.00018). Atoms in the order of the SMILES, hydrogens last

# C=C[C@@H](OC(C)=O)S/C=C\C

Energy above the relaxed shape: 0.0094 hartree

atom x y z Fx Fy Fz
C1 -0.089 1.238 5.523 0.0080 -0.0154 0.0436
C2 -1.826 -0.026 4.247 -0.0049 0.0002 -0.0131
C3 -2.404 0.392 1.492 -0.0187 0.0022 0.0098
O4 -0.928 2.436 0.653 -0.0077 0.0140 -0.0226
C5 -1.976 3.814 -1.343 0.0401 0.0056 0.0210
C6 -0.067 5.784 -2.246 -0.0088 -0.0430 -0.0112
O7 -4.029 3.480 -2.161 -0.0180 -0.0053 -0.0064
S8 -1.956 -2.407 -0.400 -0.0028 -0.0010 -0.0002
C9 1.209 -2.981 0.262 0.0092 -0.0118 -0.0218
C10 2.752 -4.194 -1.369 -0.0020 0.0004 0.0156
C11 2.070 -5.233 -3.914 -0.0095 0.0035 0.0170
H12 0.301 0.726 7.585 -0.0073 0.0102 -0.0334
H13 1.041 2.665 4.677 0.0063 0.0093 -0.0046
H14 -2.897 -1.489 5.143 -0.0049 -0.0063 0.0023
H15 -4.444 0.798 1.169 0.0130 -0.0007 0.0054
H16 1.497 4.720 -3.185 -0.0131 0.0126 0.0042
H17 0.677 6.787 -0.701 0.0096 0.0125 0.0195
H18 -1.113 6.976 -3.487 0.0011 0.0098 -0.0122
H19 1.895 -2.404 2.074 0.0016 0.0028 0.0077
H20 4.612 -4.601 -0.600 0.0013 0.0006 -0.0052
H21 0.241 -4.461 -4.462 0.0021 -0.0010 -0.0056
H22 1.897 -7.278 -3.806 -0.0003 -0.0024 -0.0011
H23 3.502 -4.796 -5.281 0.0056 0.0032 -0.0087